Conformers, calculated (gas phase, atoms numbered as in the SMILES, hydrogens last, machine-learned potential, ±0.4 kJ/mol)

**COC(=O)c1cnc(S(=O)(=O)[C@@]23CNCC[C@@H]2[C@H](NC(C)=O)C3)[nH]1**

| conformer | shape | energy above the lowest (kJ/mol) |
| --- | --- | --- |
| 1 | C1-O2-C3-O4 0°; O2-C3-C5-C6 1°; N7-C8-S9-O10 171°; C8-S9-C12-C13 62°; C17-C18-N19-C20 87° | 0.0 |
| 2 | C1-O2-C3-O4 0°; O2-C3-C5-C6 0°; N7-C8-S9-O10 56°; C8-S9-C12-C13 -60°; C17-C18-N19-C20 67° | 6.9 |
| 3 | C1-O2-C3-O4 0°; O2-C3-C5-C6 -1°; N7-C8-S9-O10 54°; C8-S9-C12-C13 74°; C17-C18-N19-C20 70° | 7.2 |
| 4 | C1-O2-C3-O4 0°; O2-C3-C5-C6 -180°; N7-C8-S9-O10 51°; C8-S9-C12-C13 -57°; C17-C18-N19-C20 87° | 7.7 |
| 5 | C1-O2-C3-O4 0°; O2-C3-C5-C6 1°; N7-C8-S9-O10 55°; C8-S9-C12-C13 -61°; C17-C18-N19-C20 83° | 10.2 |

**COC(=O)c1cnc(S(=O)(=O)[C@@]23CNCC[C@H]2[C@H](NC(C)=O)C3)[nH]1**

| conformer | shape | energy above the lowest (kJ/mol) |
| --- | --- | --- |
| 1 | C1-O2-C3-O4 0°; O2-C3-C5-C6 0°; N7-C8-S9-O10 -55°; C8-S9-C12-C13 69°; C17-C18-N19-C20 67°; S9 on C12 axial; C23 on C12 equatorial; C18 on C17 equatorial; hydrogen bond N14-H···O11 2.16 Å | 0.0 |
| 2 | C1-O2-C3-O4 0°; O2-C3-C5-C6 -179°; N7-C8-S9-O10 -178°; C8-S9-C12-C13 81°; C17-C18-N19-C20 173°; S9 on C12 axial; C23 on C12 equatorial; C18 on C17 equatorial; hydrogen bond N14-H···O11 2.15 Å | 0.4 |
| 3 | C1-O2-C3-O4 0°; O2-C3-C5-C6 0°; N7-C8-S9-O10 -176°; C8-S9-C12-C13 80°; C17-C18-N19-C20 73°; S9 on C12 axial; C23 on C12 equatorial; C18 on C17 equatorial; hydrogen bond N14-H···O11 2.15 Å | 0.6 |
| 4 | C1-O2-C3-O4 3°; O2-C3-C5-C6 2°; N7-C8-S9-O10 -168°; C8-S9-C12-C13 -162°; C17-C18-N19-C20 152°; S9 on C12 axial; C23 on C12 equatorial; C18 on C17 equatorial; hydrogen bond N14-H···O11 2.15 Å | 1.3 |
| 5 | C1-O2-C3-O4 0°; O2-C3-C5-C6 -180°; N7-C8-S9-O10 -55°; C8-S9-C12-C13 70°; C17-C18-N19-C20 117°; S9 on C12 axial; C23 on C12 equatorial; C18 on C17 equatorial; hydrogen bond N14-H···O11 2.15 Å | 5.0 |

**C=CCC(=O)/C=C\[C@@H](O)SC**

| conformer | shape | energy above the lowest (kJ/mol) |
| --- | --- | --- |
| 1 | C1-C2-C3-C4 130°; C2-C3-C4-O5 8°; C3-C4-C6-C7 177°; C6-C7-C8-O9 -29°; C7-C8-O9-H20 42°; hydrogen bond O9-H···O5 1.71 Å | 0.0 |
| 2 | C1-C2-C3-C4 118°; C2-C3-C4-O5 109°; C3-C4-C6-C7 -175°; C6-C7-C8-O9 -40°; C7-C8-O9-H20 53°; hydrogen bond O9-H···O5 1.74 Å | 0.7 |
| 3 | C1-C2-C3-C4 -117°; C2-C3-C4-O5 -110°; C3-C4-C6-C7 -175°; C6-C7-C8-O9 -40°; C7-C8-O9-H20 53°; hydrogen bond O9-H···O5 1.74 Å | 0.8 |
| 4 | C1-C2-C3-C4 -118°; C2-C3-C4-O5 -110°; C3-C4-C6-C7 -169°; C6-C7-C8-O9 -43°; C7-C8-O9-H20 52°; hydrogen bond O9-H···O5 1.74 Å | 0.8 |
| 5 | C1-C2-C3-C4 -14°; C2-C3-C4-O5 107°; C3-C4-C6-C7 175°; C6-C7-C8-O9 -29°; C7-C8-O9-H20 44°; hydrogen bond O9-H···O5 1.72 Å | 2.7 |

**COC(=O)c1ccccc1[C@@H](O)c1nnc(OC(F)(F)F)o1**

| conformer | shape | energy above the lowest (kJ/mol) |
| --- | --- | --- |
| 1 | C1-O2-C3-O4 -2°; O2-C3-C5-C6 30°; C9-C10-C11-O12 111°; C10-C11-O12-H31 63°; C10-C11-C13-N14 4°; hydrogen bond O12-H···O4 1.85 Å | 0.0 |
| 2 | C1-O2-C3-O4 -1°; O2-C3-C5-C6 26°; C9-C10-C11-O12 111°; C10-C11-O12-H31 64°; C10-C11-C13-N14 8°; hydrogen bond O12-H···O4 1.85 Å | 0.0 |
| 3 | C1-O2-C3-O4 -2°; O2-C3-C5-C6 29°; C9-C10-C11-O12 111°; C10-C11-O12-H31 63°; C10-C11-C13-N14 6°; hydrogen bond O12-H···O4 1.85 Å | 5.4 |
| 4 | C1-O2-C3-O4 1°; O2-C3-C5-C6 -6°; C9-C10-C11-O12 -8°; C10-C11-O12-H31 -167°; C10-C11-C13-N14 -15° | 11.5 |
| 5 | C1-O2-C3-O4 0°; O2-C3-C5-C6 9°; C9-C10-C11-O12 -27°; C10-C11-O12-H31 139°; C10-C11-C13-N14 -133°; hydrogen bond O12-H···N14 2.13 Å | 11.6 |

**C=CCC(=O)CC**

| conformer | shape | energy above the lowest (kJ/mol) |
| --- | --- | --- |
| 1 | C1-C2-C3-C4 115°; C2-C3-C4-O5 85°; C3-C4-C6-C7 172° | 0.0 |
| 2 | C1-C2-C3-C4 130°; C2-C3-C4-O5 20°; C3-C4-C6-C7 -172° | 0.6 |
| 3 | C1-C2-C3-C4 111°; C2-C3-C4-O5 -105°; C3-C4-C6-C7 -174° | 3.4 |
| 4 | C1-C2-C3-C4 -16°; C2-C3-C4-O5 96°; C3-C4-C6-C7 171° | 3.8 |
| 5 | C1-C2-C3-C4 115°; C2-C3-C4-O5 90°; C3-C4-C6-C7 -83° | 5.1 |

**O=C(/C=C\[N+](=O)[O-])Cc1cccs1**

| conformer | shape | energy above the lowest (kJ/mol) |
| --- | --- | --- |
| 1 | O1-C2-C3-C4 112°; C3-C4-N5-O6 -10°; O1-C2-C8-C9 166°; C2-C8-C9-C10 100° | 0.0 |
| 2 | O1-C2-C3-C4 102°; C3-C4-N5-O6 -180°; O1-C2-C8-C9 164°; C2-C8-C9-C10 -85° | 1.7 |
| 3 | O1-C2-C3-C4 100°; C3-C4-N5-O6 -180°; O1-C2-C8-C9 124°; C2-C8-C9-C10 106° | 2.4 |
| 4 | O1-C2-C3-C4 99°; C3-C4-N5-O6 -177°; O1-C2-C8-C9 112°; C2-C8-C9-C10 -79° | 2.9 |
| 5 | O1-C2-C3-C4 -101°; C3-C4-N5-O6 179°; O1-C2-C8-C9 -140°; C2-C8-C9-C10 73° | 3.5 |